Tautomers (computed, gas phase, 298.15 K, ±0.3 kcal/mol):

tautomer A: tautomer B | ΔH (A to B) (kcal/mol) | ΔG (A to B) (kcal/mol) | B at equilibrium (%)
CS(=O)(=O)C1NC1C=O: CS(=O)(=O)C1NC1=CO | 20.2 | 20.1 | <1
CS(=O)C1NC1[N+](=O)[O-]: CS(=O)C1NC1=[N+]([O-])O | 29.9 | 29.5 | <1
O=C(O)C1NC1Cl: OC(O)=C1NC1Cl | 40.3 | 38.9 | <1
O=C(O)C1NC1S: OC(O)=C1NC1S | 39.0 | 37.6 | <1
O=CC1NC1C1CCC1: OC=C1NC1C1CCC1 | 21.6 | 21.1 | <1
O=CC1NC1Cl: OC=C1NC1Cl | 20.7 | 20.2 | <1
O=CC1NC1[SiH3]: OC=C1NC1[SiH3] | 20.2 | 19.8 | <1
O=[N+]([O-])C1NC1CO: [O-][N+](O)=C1NC1CO | 31.7 | 31.0 | <1